**Conformers (calculated, gas phase, atoms numbered as in the SMILES, hydrogens last, from a machine-learned potential, ±0.4 kJ/mol)**

CN(C)[C@@H]1O[C@@H]1S(C)(=O)=O:

conformer  shape                                 relative energy (kJ/mol)
1          C1-N2-C4-O5 -76°; O5-C6-S7-C8 -16°    0.0
2          C1-N2-C4-O5 -75°; O5-C6-S7-C8 97°     15.5
3          C1-N2-C4-O5 -176°; O5-C6-S7-C8 -124°  19.2
4          C1-N2-C4-O5 -45°; O5-C6-S7-C8 -126°   19.5

CN(C)[C@@H]1O[C@H]1S(C)(=O)=O:

conformer  shape                               relative energy (kJ/mol)
1          C1-N2-C4-O5 47°; O5-C6-S7-C8 -59°   0.0
2          C1-N2-C4-O5 158°; O5-C6-S7-C8 -62°  6.2
3          C1-N2-C4-O5 160°; O5-C6-S7-C8 163°  19.8